Interaction energies, calculated (gas phase, molecules kept rigid in the shapes that they have in contact, zero with the same shapes far apart, ±0.1 kcal/mol)

CCCP and Cl, P···H:

distance (Å)	energy (kcal/mol)
2.05	-2.5
2.25	-4.4
2.45	-4.8
2.65	-4.6
2.85	-4.0
3.15	-3.1
3.45	-2.4
3.95	-1.5
4.45	-0.9
5.45	-0.4
6.45	-0.2
8.45	-0.1

Br and CS(C)(=O)=O, Br···O:

distance (Å)	energy (kcal/mol)
2.89	-2.9
3.09	-6.0
3.29	-6.8
3.49	-6.3
3.69	-5.5
3.99	-4.1
4.29	-3.0
4.79	-1.6
5.29	-0.9
6.29	-0.3
7.29	-0.1
9.29	0.0